# Isomers, computed (isolated molecules, 298.15 K)

## C18H32N2O2S (±1.4 kJ/mol)

isomer,enthalpy above the lowest of these (kJ/mol)
O=S(=O)(N[C@@H]1NC[C@@H]2CCCC[C@]23CC[C@@H]13)C1CCCCCC1,132.5
O=S(=O)(N[C@@H]1NC[C@@H]2CCCC[C@]23CC[C@H]13)C1CCCCCC1,22.9
O=S(=O)(N[C@@H]1NC[C@H]2CCCC[C@@]23CC[C@@H]13)C1CCCCCC1,1.3
O=S(=O)(N[C@@H]1NC[C@@H]2CCCC[C@@]23CC[C@@H]13)C1CCCCCC1,0.0

## C13H25NO (±3 kJ/mol)

isomer,enthalpy above the lowest of these (kJ/mol)
CC[C@@H]1C[C@@H]2CNC[C@@H]2CC[C@H]1CCO,20.4
COCC[C@@]1(N)C[C@H]2CCCCC[C@H]2C1,8.9
CCO[C@@H]1CCC[C@H]2CCCC[C@@H]2CN1,0.0

## C8H16N2O3 (±1 kJ/mol)

isomer,enthalpy above the lowest of these (kJ/mol)
O/N=C\[C@@H]1CCOCC[C@H](NO)C1,7.7
O/N=C/[C@@H]1CCOCC[C@H](NO)C1,4.5
O/N=C/[C@@H]1CCOCC[C@@H](NO)C1,1.7
O/N=C\[C@@H]1CCOCC[C@@H](NO)C1,0.0

## C10H17NO (±0.9 kJ/mol)

isomer,enthalpy above the lowest of these (kJ/mol)
CCC[C@@H]1CC[C@H](OC)[C@@H]1C#N,5.5
CCC[C@@H]1CC[C@@H](OC)[C@H]1C#N,4.8
CCC[C@@H]1CC[C@@H](OC)[C@@H]1C#N,1.3
CCC[C@@H]1CC[C@H](OC)[C@H]1C#N,0.0

## C10H13NO (±0.9 kJ/mol)

isomer,enthalpy above the lowest of these (kJ/mol)
COC/C=N\Cc1ccccc1,12.2
COC/C=N/Cc1ccccc1,0.0

## C7H13P (±0.8 kJ/mol)

isomer,enthalpy above the lowest of these (kJ/mol)
C=C(C)/C=C\P(C)C,17.0
C=C(C)/C=C/P(C)C,0.0

## C15H16N4O3 (±1.3 kJ/mol)

isomer,enthalpy above the lowest of these (kJ/mol)
CCOc1cnnc(/N=C\CC(=O)c2cccc(OC)n2)c1,7.6
CCOc1cnnc(/N=C/CC(=O)c2cccc(OC)n2)c1,0.0

## C8H10F3NO2 (±1 kJ/mol)

isomer,enthalpy above the lowest of these (kJ/mol)
NC(=O)[C@@H]1CCC(=O)[C@H](C(F)(F)F)C1,2.8
NC(=O)[C@@H]1CCC(=O)[C@@H](C(F)(F)F)C1,0.0